**Reaction enthalpies from bond strengths, calculated (isolated molecules, 298.15 K, bond dissociation enthalpies in kcal/mol, ±0.5 kcal/mol)**

CCCC(=O)CC(C)=O + chloromethane (CCl) -> acetone (CC(C)=O) + CCCC(=O)CCl
Broken: C-C in CCCC(=O)CC(C)=O 77.6, C-Cl in chloromethane (CCl) 83.6
Formed: C-C in acetone (CC(C)=O) 84.2, C-Cl in CCCC(=O)CCl 76.3
ΔH = 161.2 - 160.5 = 0.7 kcal/mol